# Conformers of C=C[C@@H](OC(=O)CC(F)(F)F)P(C)C, calculated (isolated molecules, atoms numbered as in the SMILES, hydrogens last, ±0.4 kJ/mol)

| conformer | shape | relative energy (kJ/mol) |
| --- | --- | --- |
| 1 | C1-C2-C3-O4 -6°; C2-C3-O4-C5 -131°; C3-O4-C5-O6 0°; O4-C5-C7-C8 84°; C5-C7-C8-F9 57° | 0.00 |
| 2 | C1-C2-C3-O4 -7°; C2-C3-O4-C5 -131°; C3-O4-C5-O6 -1°; O4-C5-C7-C8 66°; C5-C7-C8-F9 -68° | 0.18 |
| 3 | C1-C2-C3-O4 -6°; C2-C3-O4-C5 -133°; C3-O4-C5-O6 0°; O4-C5-C7-C8 169°; C5-C7-C8-F9 -58° | 2.61 |
| 4 | C1-C2-C3-O4 130°; C2-C3-O4-C5 -132°; C3-O4-C5-O6 -1°; O4-C5-C7-C8 81°; C5-C7-C8-F9 175° | 4.42 |
| 5 | C1-C2-C3-O4 132°; C2-C3-O4-C5 -129°; C3-O4-C5-O6 1°; O4-C5-C7-C8 85°; C5-C7-C8-F9 177° | 6.61 |